Conformers (calculated, isolated molecules, atoms numbered as in the SMILES, hydrogens last, from a machine-learned potential, ±0.4 kJ/mol):

**CC(=O)Nc1nccc(C#Cc2cc3ncccc3cc2CO)n1**

conformer: shape | ΔE (kJ/mol)
- 1: C1-C2-N4-C5 0°; C2-N4-C5-N6 180°; C20-C21-C22-O23 0°; C21-C22-O23-H38 -180° | 0.00
- 2: C1-C2-N4-C5 0°; C2-N4-C5-N6 178°; C20-C21-C22-O23 113°; C21-C22-O23-H38 -56° | 0.54
- 3: C1-C2-N4-C5 2°; C2-N4-C5-N6 -1°; C20-C21-C22-O23 113°; C21-C22-O23-H38 66° | 2.20
- 4: C1-C2-N4-C5 -1°; C2-N4-C5-N6 -179°; C20-C21-C22-O23 0°; C21-C22-O23-H38 177° | 2.67
- 5: C1-C2-N4-C5 0°; C2-N4-C5-N6 2°; C20-C21-C22-O23 0°; C21-C22-O23-H38 -176° | 4.12

**CC(=O)Nc1nccc(C(=O)OCF)n1**

- 1: C1-C2-N4-C5 -1°; C2-N4-C5-N6 -179°; C8-C9-C10-O11 -3°; C9-C10-O12-C13 -177°; C10-O12-C13-F14 82° | 0.00
- 2: C1-C2-N4-C5 0°; C2-N4-C5-N6 0°; C8-C9-C10-O11 -4°; C9-C10-O12-C13 -177°; C10-O12-C13-F14 81° | 2.46
- 3: C1-C2-N4-C5 0°; C2-N4-C5-N6 -180°; C8-C9-C10-O11 -172°; C9-C10-O12-C13 -178°; C10-O12-C13-F14 84° | 3.13
- 4: C1-C2-N4-C5 0°; C2-N4-C5-N6 -180°; C8-C9-C10-O11 0°; C9-C10-O12-C13 -180°; C10-O12-C13-F14 180° | 5.33
- 5: C1-C2-N4-C5 -1°; C2-N4-C5-N6 -1°; C8-C9-C10-O11 -177°; C9-C10-O12-C13 -177°; C10-O12-C13-F14 84° | 6.92

**CC(=O)Nc1nccc(/C=C/Br)n1**

- 1: C1-C2-N4-C5 -1°; C2-N4-C5-N6 -179°; C8-C9-C10-C11 180° | 0.00
- 2: C1-C2-N4-C5 0°; C2-N4-C5-N6 0°; C8-C9-C10-C11 -180° | 0.94
- 3: C1-C2-N4-C5 2°; C2-N4-C5-N6 -1°; C8-C9-C10-C11 6° | 6.41
- 4: C1-C2-N4-C5 0°; C2-N4-C5-N6 179°; C8-C9-C10-C11 -3° | 6.66
- 5: C1-C2-N4-C5 -177°; C2-N4-C5-N6 -174°; C8-C9-C10-C11 178° | 10.64

**CC(=O)Nc1nccc(/C=C\Br)n1**

- 1: C1-C2-N4-C5 0°; C2-N4-C5-N6 0°; C8-C9-C10-C11 -21° | 0.00
- 2: C1-C2-N4-C5 -1°; C2-N4-C5-N6 177°; C8-C9-C10-C11 -23° | 0.09
- 3: C1-C2-N4-C5 0°; C2-N4-C5-N6 174°; C8-C9-C10-C11 145° | 4.64
- 4: C1-C2-N4-C5 1°; C2-N4-C5-N6 0°; C8-C9-C10-C11 -180° | 5.07
- 5: C1-C2-N4-C5 -178°; C2-N4-C5-N6 -171°; C8-C9-C10-C11 8° | 13.90

**CC(=O)Nc1nccc(NC(=O)c2cncnc2)n1**

- 1: C1-C2-N4-C5 0°; C2-N4-C5-N6 0°; C8-C9-N10-C11 5°; C9-N10-C11-O12 1°; N10-C11-C13-C14 -158° | 0.00
- 2: C1-C2-N4-C5 1°; C2-N4-C5-N6 180°; C8-C9-N10-C11 5°; C9-N10-C11-O12 1°; N10-C11-C13-C14 -156° | 1.45
- 3: C1-C2-N4-C5 -177°; C2-N4-C5-N6 -176°; C8-C9-N10-C11 2°; C9-N10-C11-O12 3°; N10-C11-C13-C14 21° | 9.26
- 4: C1-C2-N4-C5 2°; C2-N4-C5-N6 176°; C8-C9-N10-C11 174°; C9-N10-C11-O12 149°; N10-C11-C13-C14 -31° | 18.29
- 5: C1-C2-N4-C5 1°; C2-N4-C5-N6 -1°; C8-C9-N10-C11 -10°; C9-N10-C11-O12 155°; N10-C11-C13-C14 148° | 21.58

**CC(=O)Nc1nccc(OC(F)(F)F)n1**

- 1: C1-C2-N4-C5 0°; C2-N4-C5-N6 -180°; C8-C9-O10-C11 180°; C9-O10-C11-F12 62° | 0.00
- 2: C1-C2-N4-C5 0°; C2-N4-C5-N6 0°; C8-C9-O10-C11 -180°; C9-O10-C11-F12 61° | 2.60
- 3: C1-C2-N4-C5 0°; C2-N4-C5-N6 179°; C8-C9-O10-C11 0°; C9-O10-C11-F12 -180° | 7.84
- 4: C1-C2-N4-C5 0°; C2-N4-C5-N6 0°; C8-C9-O10-C11 0°; C9-O10-C11-F12 61° | 8.91